Conformers (computed, gas phase, atoms numbered as in the SMILES, hydrogens last, machine-learned potential, ±0.1 kcal/mol):

O=C(Nc1cc[nH]c1)[C@H]1SC[C@@H]2CCC[C@@H]21:

conformer,shape,ΔE (kcal/mol)
1,O1-C2-N3-C4 0°; C2-N3-C4-C5 180°; O1-C2-C9-S10 175°,0.00
2,O1-C2-N3-C4 0°; C2-N3-C4-C5 178°; O1-C2-C9-S10 153°,1.87
3,O1-C2-N3-C4 -1°; C2-N3-C4-C5 3°; O1-C2-C9-S10 176°,1.90
4,O1-C2-N3-C4 4°; C2-N3-C4-C5 177°; O1-C2-C9-S10 -100°,2.91

O=S(=O)(O)O/C=C/CC(F)(F)F:

conformer,shape,ΔE (kcal/mol)
1,O1-S2-O4-H13 -165°; O1-S2-O5-C6 -39°; S2-O5-C6-C7 -157°; C6-C7-C8-C9 -119°; C7-C8-C9-F10 -58°,0.00
2,O1-S2-O4-H13 -163°; O1-S2-O5-C6 -36°; S2-O5-C6-C7 -153°; C6-C7-C8-C9 117°; C7-C8-C9-F10 58°,0.18
3,O1-S2-O4-H13 19°; O1-S2-O5-C6 -39°; S2-O5-C6-C7 -128°; C6-C7-C8-C9 -115°; C7-C8-C9-F10 -58°,0.64
4,O1-S2-O4-H13 -29°; O1-S2-O5-C6 180°; S2-O5-C6-C7 -5°; C6-C7-C8-C9 116°; C7-C8-C9-F10 -62°,1.50

O=S(=O)(O)O/C=C\CC(F)(F)F:

conformer,shape,ΔE (kcal/mol)
1,O1-S2-O4-H13 179°; O1-S2-O5-C6 46°; S2-O5-C6-C7 143°; C6-C7-C8-C9 -94°; C7-C8-C9-F10 -56°,0.00
2,O1-S2-O4-H13 -166°; O1-S2-O5-C6 168°; S2-O5-C6-C7 110°; C6-C7-C8-C9 -120°; C7-C8-C9-F10 59°,0.57
3,O1-S2-O4-H13 161°; O1-S2-O5-C6 39°; S2-O5-C6-C7 161°; C6-C7-C8-C9 121°; C7-C8-C9-F10 -62°,1.11

C[C@H]1CC[C@H]2COCC[C@H]2N[C@@H]1S(C)(=O)=O:

conformer,shape,ΔE (kcal/mol)
1,N11-C12-S13-C14 150°; C4 on C5 equatorial; N11 on C10 axial,0.00
2,N11-C12-S13-C14 161°; C4 on C5 axial; N11 on C10 equatorial,0.88
3,N11-C12-S13-C14 54°; C4 on C5 axial; N11 on C10 equatorial,0.98
4,N11-C12-S13-C14 -95°; C4 on C5 equatorial; N11 on C10 axial,1.57
5,N11-C12-S13-C14 -81°; C4 on C5 axial; N11 on C10 equatorial,2.23

C[C@H]1CC[C@H]2COCC[C@@H]2N[C@H]1S(C)(=O)=O:

conformer,shape,ΔE (kcal/mol)
1,N11-C12-S13-C14 -62°; C4 on C5 equatorial; N11 on C10 equatorial,0.00
2,N11-C12-S13-C14 66°; C4 on C5 equatorial; N11 on C10 equatorial; hydrogen bond N11-H···O16 2.29 Å,2.03
3,N11-C12-S13-C14 -67°; C4 on C5 equatorial; N11 on C10 equatorial,2.51
4,N11-C12-S13-C14 -159°; C4 on C5 equatorial; N11 on C10 equatorial; hydrogen bond N11-H···O15 2.24 Å,3.93
5,N11-C12-S13-C14 -59°,4.55

C[C@H]1CC[C@H]2COCC[C@@H]2N[C@@H]1S(C)(=O)=O:

conformer,shape,ΔE (kcal/mol)
1,N11-C12-S13-C14 60°; C4 on C5 equatorial; N11 on C10 equatorial,0.00
2,N11-C12-S13-C14 -64°; C4 on C5 equatorial; N11 on C10 equatorial; hydrogen bond N11-H···O16 2.25 Å,1.02
3,N11-C12-S13-C14 134°; C4 on C5 equatorial; N11 on C10 equatorial; hydrogen bond N11-H···O16 2.06 Å,3.97